## Reaction enthalpies from bond strengths, computed (gas phase, 298.15 K, bond dissociation enthalpies in kJ/mol, ±3 kJ/mol)

CC(C)CC(=O)SCc1ccccc1 + Cl (hydrogen chloride) -> Clc1ccccc1 (chlorobenzene) + CSC(=O)CC(C)C
Broken: C-C in CC(C)CC(=O)SCc1ccccc1 407.0, Cl-H in Cl (hydrogen chloride) 431.1
Formed: C-Cl in Clc1ccccc1 (chlorobenzene) 405.4, C-H in CSC(=O)CC(C)C 399.7
ΔH = 838.1 - 805.1 = 33.0 kJ/mol